Geometry, computed (gas phase, Å, at the energy minimum):

C#CC[C@H](Br)CCC=C, C8H11Br

Rotational constants (GHz): 1.047, 0.885, 0.547

20
C8H11Br
C 0.165 2.008 1.084
H 1.656 0.251 4.016
C 0.745 1.331 2.244
H 0.937 0.622 -0.383
H -0.799 2.443 1.351
C -0.020 1.041 -0.082
C -1.025 -0.057 0.202
H -0.718 -0.531 1.138
C 1.229 0.750 3.182
H -1.892 -1.832 -0.613
H -1.429 -0.654 -1.833
H 1.842 -2.317 -2.300
H -2.005 0.393 0.373
C -1.117 -1.117 -0.896
Br -0.593 2.090 -1.635
C 0.905 -1.787 -2.212
H 0.549 -2.412 -0.251
H 0.572 -1.214 -3.068
H 0.816 2.827 0.779
C 0.181 -1.836 -1.095

C#CC[C@H](Br)CN(C)C, C7H12BrN

Rotational constants (GHz): 1.423, 0.712, 0.551

21
C7H12BrN
C 0.373 -1.382 1.759
H -2.005 -0.406 2.181
H -0.840 -0.264 -1.117
H -1.549 3.185 -2.425
H 0.112 -2.435 1.570
H 1.161 1.635 0.393
H -2.333 0.109 0.523
C -0.752 2.692 -1.926
C -0.055 -0.708 -0.507
N -0.365 -0.475 0.896
H 0.152 -1.153 2.800
H 1.444 -1.265 1.609
C 0.163 2.143 -1.366
H 2.211 1.876 -1.008
C 1.258 1.463 -0.680
C 1.260 -0.047 -0.887
H 2.096 -0.477 -0.343
Br 1.636 -0.480 -2.753
H -0.011 -1.781 -0.747
H -2.162 -1.620 0.898
C -1.792 -0.611 1.133